Computed deprotonation enthalpies (isolated molecules, 298.15 K, machine-learned potential, ±0.4 kcal/mol)

[N-]=[N+]=NC=CS:

| ion formed | atom | deprotonation enthalpy (kcal/mol) |
| --- | --- | --- |
| [N-]=[N+]=NC=C[S-] | S | 337.6 |

O=S(=O)(O)CCF:

| ion formed | atom | deprotonation enthalpy (kcal/mol) |
| --- | --- | --- |
| O=S(=O)([O-])CCF | O | 312.7 |
| O=S(=O)(O)[CH-]CF | C | 354.3 |

C#CC1NC1C=O:

| ion formed | atom | deprotonation enthalpy (kcal/mol) |
| --- | --- | --- |
| C#CC1[N-]C1C=O | N | 363.0 |
| [C-]#CC1NC1C=O | C | 365.4 |
| C#CC1N[C-]1C=O | C | 370.5 |